Geometry, computed (gas phase, Å, at the energy minimum)

N#COB(O)c1ccon1, C4H3BN2O3:

Rotational constants (GHz): 2.215, 1.096, 0.733

13
N#COB(O)c1ccon1
C -1.05 0.28 -0.63
B 1.10 -0.34 1.00
N -1.89 -0.08 2.62
C -0.76 -0.24 2.43
O 0.23 0.33 -2.45
H 2.78 -0.48 0.11
O 0.50 -0.43 2.26
H -1.89 0.33 0.03
C 0.31 -0.00 -0.31
O 2.41 -0.56 1.00
H -1.77 0.71 -2.70
N 1.06 0.03 -1.39
C -1.02 0.47 -1.97

CCc1ncc2c(S(C)(=O)=O)ccc(NO)c2n1, C11H13N3O3S:

Rotational constants (GHz): 0.504, 0.294, 0.197

31
CCc1ncc2c(S(C)(=O)=O)ccc(NO)c2n1
H 2.19 -1.29 -2.84
C -1.14 0.91 1.60
N 2.00 2.51 -0.29
C 0.46 0.70 -0.02
C 2.23 0.52 -1.66
H 3.11 0.91 -2.14
C -1.77 1.67 2.72
H 0.03 -3.65 0.17
C -3.07 2.34 2.27
N -1.76 -0.25 1.25
O -1.41 -2.82 -2.09
O 3.37 2.76 -0.50
H 0.18 -4.92 -1.08
S 0.02 -2.82 -2.05
C -1.24 -0.94 0.26
H 1.60 -3.91 -0.67
H -3.76 1.59 1.90
O 0.78 -3.16 -3.22
H 1.76 2.70 0.68
C 1.61 1.24 -0.67
H -3.53 2.87 3.10
H 3.37 3.52 -1.09
C 0.58 -1.25 -1.47
H -2.87 3.05 1.47
H -1.76 -1.85 -0.02
H -1.98 0.98 3.54
C 1.71 -0.73 -2.06
H -1.05 2.42 3.07
N -0.08 1.41 1.01
C -0.08 -0.54 -0.43
C 0.51 -3.93 -0.76

COC(=O)[C@H]1CC(=O)N(C(N)=O)C1, C7H10N2O4:

Rotational constants (GHz): 1.705, 0.440, 0.366

23
COC(=O)[C@H]1CC(=O)N(C(N)=O)C1
N 0.62 -1.26 0.89
H -0.05 2.90 -3.71
O 1.82 -2.88 -0.17
O -0.08 2.00 -1.90
C -0.85 1.53 -0.92
C 0.51 -0.50 -0.35
C -0.11 -0.73 1.92
H -1.82 0.30 1.19
H -0.75 1.30 2.17
H 1.48 -0.43 -0.84
C -0.01 0.86 0.14
H 0.84 -2.78 2.83
C -0.77 0.53 1.41
H -1.37 3.45 -2.64
H -0.19 -0.98 -1.03
N 1.35 -3.14 2.04
C 1.31 -2.50 0.86
C -0.80 2.60 -2.99
H -1.48 1.87 -3.43
H 0.84 1.51 0.36
O -2.06 1.59 -0.92
O -0.22 -1.20 3.04
H 1.79 -4.05 2.04

O=C(Cc1ccc(C(F)(F)F)cc1)/N=C/B(O)O, C10H9BF3NO3:

Rotational constants (GHz): 0.608, 0.216, 0.179

27
O=C(Cc1ccc(C(F)(F)F)cc1)/N=C/B(O)O
B 1.78 -2.02 -2.36
C -0.42 2.04 -0.15
O 1.21 -2.57 -3.45
C 0.02 2.29 1.15
H -1.44 0.66 -1.43
H -1.05 -0.55 2.65
C -0.21 1.36 2.16
H 1.41 -1.58 -0.07
O 3.02 -1.47 -2.39
O -0.77 -3.30 1.07
C -1.33 -0.08 0.58
H 0.34 -2.91 -3.24
C -0.88 0.18 1.87
N -0.21 -2.47 -1.00
F 1.63 3.43 2.43
C -0.95 -2.48 0.20
H -0.24 2.76 -0.93
H -2.70 -1.67 1.06
C -2.01 -1.39 0.27
H -2.53 -1.34 -0.68
C -1.10 0.86 -0.43
F -0.16 4.51 1.90
C 0.98 -1.99 -0.99
H 0.14 1.56 3.16
F 1.33 4.10 0.40
C 0.71 3.58 1.47
H 3.43 -1.54 -3.26